## Conformers, computed (isolated molecules, atoms numbered as in the SMILES, hydrogens last, from a machine-learned potential, ±0.004 eV)

### CC(C)(C)[C@H]1CC[C@H]1Oc1ccccc1

conformer	shape	relative energy (eV)
1	C1-C2-C5-C6 -51°; C7-C8-O9-C10 -162°; C8-O9-C10-C11 168°	0.000
2	C1-C2-C5-C6 -175°; C7-C8-O9-C10 -77°; C8-O9-C10-C11 2°	0.010
3	C1-C2-C5-C6 -44°; C7-C8-O9-C10 -78°; C8-O9-C10-C11 -1°	0.016

### CC(C)(C)[C@H]1CC[C@@H]1Oc1ccccc1

conformer	shape	relative energy (eV)
1	C1-C2-C5-C6 -56°; C7-C8-O9-C10 80°; C8-O9-C10-C11 -5°	0.000
2	C1-C2-C5-C6 -173°; C7-C8-O9-C10 77°; C8-O9-C10-C11 -4°	0.000
3	C1-C2-C5-C6 175°; C7-C8-O9-C10 171°; C8-O9-C10-C11 136°	0.095

### CC(C)(C)[C@H]1CC[C@H]1S(C)(=O)=O

conformer	shape	relative energy (eV)
1	C1-C2-C5-C6 -53°; C7-C8-S9-C10 -73°	0.000
2	C1-C2-C5-C6 72°; C7-C8-S9-C10 -66°	0.064
3	C1-C2-C5-C6 72°; C7-C8-S9-C10 -174°	0.098
4	C1-C2-C5-C6 64°; C7-C8-S9-C10 180°	0.116

### CC(C)(C)[C@H]1CC[C@H]1c1ccc([N+](=O)[O-])cc1

conformer	shape	relative energy (eV)
1	C1-C2-C5-C6 -56°; C7-C8-C9-C10 -158°; C11-C12-N13-O14 0°	0.000
2	C1-C2-C5-C6 -51°; C7-C8-C9-C10 -169°; C11-C12-N13-O14 -1°	0.029

### CC(C)(C)[C@H]1CC[C@@H]1c1ccc([N+](=O)[O-])cc1

conformer	shape	relative energy (eV)
1	C1-C2-C5-C6 -57°; C7-C8-C9-C10 126°; C11-C12-N13-O14 0°	0.000
2	C1-C2-C5-C6 67°; C7-C8-C9-C10 130°; C11-C12-N13-O14 1°	0.000
3	C1-C2-C5-C6 -51°; C7-C8-C9-C10 -34°; C11-C12-N13-O14 -180°	0.083
4	C1-C2-C5-C6 69°; C7-C8-C9-C10 34°; C11-C12-N13-O14 -180°	0.115

### CC(C)(C)[C@H]1CC[C@H]1c1ccccc1

conformer	shape	relative energy (eV)
1	C1-C2-C5-C6 -178°; C7-C8-C9-C10 -158°	0.000
2	C1-C2-C5-C6 70°; C7-C8-C9-C10 -169°	0.029